# Enthalpies of isomers, computed (isolated molecules, 298.15 K)

## C14H25BN2O3 (±4 kJ/mol)

{"isomer": "O=C(N[C@H]1C[C@@H]2CC[C@@H]2C1)NC1(B(O)O)CCCCC1", "relative_enthalpy_kj_per_mol": 33.0}
{"isomer": "CC(=O)N[C@H]1CC[C@](C#N)(B(O)O)C[C@H](C(C)(C)C)C1", "relative_enthalpy_kj_per_mol": 0.0}

## C9H16OS (±0.9 kJ/mol)

{"isomer": "C[S@](=O)/C=C\\C=C/C(C)(C)C", "relative_enthalpy_kj_per_mol": 29.5}
{"isomer": "C[S@](=O)/C=C/C=C\\C(C)(C)C", "relative_enthalpy_kj_per_mol": 16.1}
{"isomer": "C[S@](=O)/C=C\\C=C\\C(C)(C)C", "relative_enthalpy_kj_per_mol": 9.8}
{"isomer": "C[S@](=O)/C=C/C=C/C(C)(C)C", "relative_enthalpy_kj_per_mol": 0.0}

## C13H13N (±3 kJ/mol)

{"isomer": "C#CCC1=C[C@H](c2ccc(N)cc2)C1", "relative_enthalpy_kj_per_mol": 249.9}
{"isomer": "CC(C)[C@H]1C=C1c1ccc(C#N)cc1", "relative_enthalpy_kj_per_mol": 183.8}
{"isomer": "C#CC1=CCC[C@H]1c1ccc(N)cc1", "relative_enthalpy_kj_per_mol": 142.0}
{"isomer": "CCC1=C[C@H](c2ccc(C#N)cc2)C1", "relative_enthalpy_kj_per_mol": 97.9}
{"isomer": "Cc1ccc(C2=C[C@H](CC#N)C2)cc1", "relative_enthalpy_kj_per_mol": 85.2}
{"isomer": "N#CC1=CCC[C@H]1Cc1ccccc1", "relative_enthalpy_kj_per_mol": 4.4}
{"isomer": "N#Cc1ccc([C@H]2C=CCCC2)cc1", "relative_enthalpy_kj_per_mol": 0.0}
{"isomer": "N#Cc1ccc([C@H]2CC=CCC2)cc1", "relative_enthalpy_kj_per_mol": 0.0}

## C12H15NO (±1 kJ/mol)

{"isomer": "CC(=O)N/C=C(\\C)Cc1ccccc1", "relative_enthalpy_kj_per_mol": 0.7}
{"isomer": "CC(=O)N/C=C(/C)Cc1ccccc1", "relative_enthalpy_kj_per_mol": 0.0}

## C11H14O2 (±1 kJ/mol)

{"isomer": "O[C@H]1CC[C@H](Oc2ccccc2)C1", "relative_enthalpy_kj_per_mol": 2.3}
{"isomer": "O[C@H]1CC[C@@H](Oc2ccccc2)C1", "relative_enthalpy_kj_per_mol": 0.0}

## C15H20F2NO2PS2 (±1.4 kJ/mol)

{"isomer": "CO[C@H]1Nc2cc(SC)cc(C(C)=O)c2[C@]1(S)C(F)(F)P(C)C", "relative_enthalpy_kj_per_mol": 1.5}
{"isomer": "CO[C@H]1Nc2cc(SC)cc(C(C)=O)c2[C@@]1(S)C(F)(F)P(C)C", "relative_enthalpy_kj_per_mol": 0.0}